Conformers, computed (isolated molecules, atoms numbered as in the SMILES, hydrogens last, from a machine-learned potential, ±0.4 kJ/mol)

**CN(/C=C\N)CP(C)C**

conformer: shape | ΔE (kJ/mol)
- 1: C1-N2-C3-C4 -84°; C3-C4-N5-H15 -21°; C1-N2-C6-P7 75°; N2-C6-P7-C8 78° | 0.00
- 2: C1-N2-C3-C4 152°; C3-C4-N5-H15 -24°; C1-N2-C6-P7 66°; N2-C6-P7-C8 -165° | 2.57
- 3: C1-N2-C3-C4 79°; C3-C4-N5-H15 150°; C1-N2-C6-P7 -124°; N2-C6-P7-C8 -48° | 2.81
- 4: C1-N2-C3-C4 150°; C3-C4-N5-H15 -151°; C1-N2-C6-P7 60°; N2-C6-P7-C8 164° | 3.81
- 5: C1-N2-C3-C4 156°; C3-C4-N5-H15 16°; C1-N2-C6-P7 -110°; N2-C6-P7-C8 71° | 9.44

**C[C@@H](c1ncc(P(C)C)c2nn[nH]c12)[C@@H]1CNCSC1**

- 1: C1-C2-C3-N4 -116°; C5-C6-P7-C8 -130°; C1-C2-C15-C16 -180°; C2 on C15 equatorial | 0.00
- 2: C1-C2-C3-N4 -116°; C5-C6-P7-C8 -124°; C1-C2-C15-C16 -178°; C2 on C15 equatorial | 2.51
- 3: C1-C2-C3-N4 61°; C5-C6-P7-C8 125°; C1-C2-C15-C16 179°; C2 on C15 equatorial | 3.74
- 4: C1-C2-C3-N4 25°; C5-C6-P7-C8 123°; C1-C2-C15-C16 67°; C2 on C15 equatorial | 4.67
- 5: C1-C2-C3-N4 24°; C5-C6-P7-C8 -22°; C1-C2-C15-C16 68°; C2 on C15 equatorial | 5.14